Geometry (computed, isolated molecules, Å, at the energy minimum)

Cc1ncccc1NS(=O)(=O)c1oc(F)c(C)c1F, C11H10F2N2O3S:

Rotational constants (GHz): 0.428, 0.319, 0.277

29
Cc1ncccc1NS(=O)(=O)c1oc(F)c(C)c1F
C -0.8048 0.9101 2.6418
C 0.3729 0.1272 2.1400
N 0.5535 -1.0928 2.6505
C 1.5900 -1.8167 2.2199
C 2.5006 -1.3618 1.2779
C 2.3371 -0.0872 0.7552
C 1.2519 0.6634 1.1874
N 1.0257 1.9711 0.6813
S 0.8385 2.2126 -0.9331
O 0.2902 3.5174 -1.0479
O 2.0282 1.8142 -1.5974
C -0.3429 1.0391 -1.4146
O -1.6232 1.1756 -0.9219
C -2.2919 0.1044 -1.3562
F -3.5465 0.0614 -0.9941
C -1.5611 -0.7534 -2.1043
C -1.9677 -2.0315 -2.7515
C -0.2791 -0.1217 -2.1197
F 0.7719 -0.6249 -2.7302
H -1.4488 1.2315 1.8216
H -1.3790 0.2827 3.3156
H -0.4895 1.8012 3.1892
H 1.6893 -2.8029 2.6533
H 3.3263 -1.9849 0.9682
H 3.0220 0.3230 0.0288
H 0.3522 2.5230 1.1935
H -1.3667 -2.8597 -2.3812
H -3.0129 -2.2432 -2.5416
H -1.8362 -1.9772 -3.8305

NC(=O)/C(=C\CCO)C1CC1, C8H13NO2:

Rotational constants (GHz): 1.665, 0.769, 0.589

24
NC(=O)/C(=C\CCO)C1CC1
N 0.8672 1.7277 -1.8003
C 0.9773 0.5378 -1.1649
O 1.8139 -0.2880 -1.5135
C 0.0313 0.3366 -0.0215
C -0.3622 -0.8911 0.3484
C -0.0048 -2.2019 -0.2764
C 1.1218 -2.9089 0.4794
O 2.3003 -2.1416 0.5504
C -0.4364 1.5697 0.6723
C -1.7184 1.6059 1.4426
C -1.6265 2.3416 0.1355
H 0.1675 2.3951 -1.5387
H 1.4827 1.9092 -2.5714
H -1.0098 -0.9498 1.2168
H 0.2935 -2.0716 -1.3142
H -0.8810 -2.8540 -0.2543
H 0.8091 -3.1174 1.5048
H 1.3114 -3.8697 -0.0100
H 2.3138 -1.5542 -0.2191
H 0.3594 2.1892 1.0677
H -1.7363 2.1889 2.3500
H -2.3283 0.7166 1.4620
H -2.1533 1.9089 -0.7030
H -1.5921 3.4209 0.1575

C=CCC(=O)C(=O)S, C5H6O2S:

Rotational constants (GHz): 4.370, 0.856, 0.738

14
C=CCC(=O)C(=O)S
C -0.0991 2.6816 0.0139
C -0.6181 1.4934 0.3126
C 0.2109 0.2840 0.5959
C -0.1801 -0.9000 -0.2475
O -1.1076 -0.9167 -1.0182
C 0.7049 -2.1553 -0.0409
O 1.6283 -2.1274 0.7326
S 0.2733 -3.5751 -0.9842
H -0.7295 3.5373 -0.1761
H 0.9712 2.8288 -0.0474
H -1.6924 1.3680 0.3567
H 1.2748 0.4756 0.4496
H 0.1180 -0.0363 1.6385
H -0.7546 -2.9579 -1.5855

CC(=O)O[C@@H]1CC[C@@H](N)C1, C7H13NO2:

Rotational constants (GHz): 3.130, 0.749, 0.679

23
CC(=O)O[C@@H]1CC[C@@H](N)C1
C 2.0654 -2.4798 1.7916
C 1.7762 -1.0870 1.3140
O 2.5991 -0.2185 1.1647
O 0.4658 -0.9198 1.0740
C 0.0848 0.4044 0.6264
C -1.4387 0.4572 0.6518
C -1.8485 0.0916 -0.7735
C -0.8098 0.8178 -1.6262
N -1.1357 2.2458 -1.6535
C 0.4925 0.6184 -0.8430
H 1.5312 -2.6646 2.7213
H 3.1325 -2.5912 1.9455
H 1.7118 -3.2017 1.0588
H 0.5522 1.1212 1.2953
H -1.7500 1.4767 0.8694
H -1.8448 -0.2046 1.4134
H -1.7593 -0.9850 -0.9295
H -2.8688 0.3863 -1.0188
H -0.7355 0.3818 -2.6272
H -1.9959 2.3997 -2.1639
H -0.4118 2.7597 -2.1389
H 1.0157 -0.2698 -1.1959
H 1.1715 1.4614 -0.9559